**Deprotonation enthalpies (calculated, isolated molecules, 298.15 K, ±2 kJ/mol)**

CCC(C)CS:

ion formed	atom	deprotonation enthalpy (kJ/mol)
CCC(C)C[S-]	S	1476.7

N#Cc1c[nH]c(=O)nc1N:

ion formed	atom	deprotonation enthalpy (kJ/mol)
N#Cc1c[n-]c(=O)nc1N	N	1373.8
N#Cc1c[nH]c(=O)nc1[NH-]	N	1410.1

NCNS(=O)(=O)c1cccc(C2CC2)c1:

ion formed	atom	deprotonation enthalpy (kJ/mol)
NC[N-]S(=O)(=O)c1cccc(C2CC2)c1	N	1427.7

CC(C)(C)C1NC(=O)C1B(O)O:

ion formed	atom	deprotonation enthalpy (kJ/mol)
CC(C)(C)C1[N-]C(=O)C1B(O)O	N	1463.8
CC(C)(C)C1NC(=O)[C-]1B(O)O	C	1474.7
CC(C)(C)C1NC(=O)C1B([O-])O	O	1476.8

CC(=O)NCCC#N:

ion formed	atom	deprotonation enthalpy (kJ/mol)
CC(=O)[N-]CCC#N	N	1460.2
CC(=O)NC[CH-]C#N	C	1522.1
[CH2-]C(=O)NCCC#N	C	1539.1

CC(=O)NC1CCC(=O)C(C#N)C1:

ion formed	atom	deprotonation enthalpy (kJ/mol)
CC(=O)NC1CCC(=O)[C-](C#N)C1	C	1387.5
CC(=O)[N-]C1CCC(=O)C(C#N)C1	N	1438.6
CC(=O)NC1C[CH-]C(=O)C(C#N)C1	C	1442.8
[CH2-]C(=O)NC1CCC(=O)C(C#N)C1	C	1523.7

C#CCC=Cc1cccc(CC(C)=O)c1:

ion formed	atom	deprotonation enthalpy (kJ/mol)
C#CCC=Cc1cccc([CH-]C(C)=O)c1	C	1456.3
C#CCC=Cc1cccc(CC([CH2-])=O)c1	C	1516.2
[C-]#CCC=Cc1cccc(CC(C)=O)c1	C	1544.8